## Geometry and vibrations, computed (gas phase, Å, at the energy minimum)

### C#C/C=C\C=C/c1ccc(C(F)(F)F)cc1, C13H9F3

25
C#C/C=C\C=C/c1ccc(C(F)(F)F)cc1
C 2.921 1.879 4.684
C 2.016 1.974 3.889
C 0.944 2.112 2.963
C 0.790 1.340 1.867
C 1.721 0.301 1.483
C 1.586 -0.546 0.444
C 0.438 -0.665 -0.465
C -0.886 -0.608 -0.014
C -1.944 -0.735 -0.902
C -1.692 -0.927 -2.257
C -2.848 -1.024 -3.206
F -3.827 -1.795 -2.718
F -2.491 -1.533 -4.389
F -3.391 0.180 -3.446
C -0.384 -1.005 -2.721
C 0.669 -0.885 -1.826
H 3.717 1.794 5.381
H 0.224 2.892 3.170
H -0.058 1.536 1.226
H 2.630 0.240 2.069
H 2.420 -1.204 0.225
H -1.086 -0.496 1.042
H -2.962 -0.702 -0.543
H -0.192 -1.168 -3.771
H 1.687 -0.956 -2.185

Vibrational wavenumbers, cm⁻¹: 4, 29, 38, 74, 99, 120, 161, 214, 242, 276, 284, 342, 362, 404, 414, 429, 495, 548, 573, 585, 609, 624, 640, 651, 658, 727, 751, 771, 784, 806, 825, 859, 877, 934, 979, 983, 997, 1013, 1036, 1086, 1095, 1130, 1176, 1203, 1206, 1211, 1234, 1274, 1331, 1344, 1359, 1388, 1436, 1469, 1555, 1605, 1622, 1666, 1671, 2151, 3156, 3176, 3182, 3185, 3194, 3200, 3209, 3216, 3460
Zero-point energy: 113.5 kcal/mol
Entropy at 298.15 K (vibrations below 60 cm^-1 counted as 60): 504.8 J/(mol K)
Rotational constants (GHz): 1.668, 0.183, 0.173

### C#C/C=C/C=C/c1ccc(Cl)cc1, C12H9Cl

22
C#C/C=C/C=C/c1ccc(Cl)cc1
C 1.854 3.119 4.869
C 1.792 2.550 3.805
C 1.737 1.889 2.548
C 0.638 1.252 2.097
C 0.579 0.590 0.817
C -0.528 -0.037 0.374
C -0.692 -0.722 -0.905
C -1.938 -1.271 -1.221
C -2.160 -1.924 -2.427
C -1.118 -2.032 -3.335
Cl -1.376 -2.835 -4.845
C 0.136 -1.502 -3.048
C 0.342 -0.854 -1.841
H 1.900 3.620 5.803
H 2.632 1.914 1.938
H -0.252 1.232 2.715
H 1.475 0.624 0.207
H -1.402 -0.037 1.018
H -2.750 -1.182 -0.511
H -3.127 -2.342 -2.663
H 0.936 -1.601 -3.767
H 1.322 -0.451 -1.630

Vibrational wavenumbers, cm⁻¹: 24, 50, 54, 108, 139, 206, 221, 239, 269, 336, 363, 413, 442, 454, 484, 520, 586, 613, 643, 656, 701, 718, 811, 834, 847, 853, 890, 949, 965, 980, 1010, 1024, 1032, 1120, 1124, 1173, 1199, 1234, 1244, 1303, 1318, 1327, 1336, 1363, 1437, 1530, 1610, 1635, 1647, 1675, 2152, 3143, 3158, 3163, 3170, 3180, 3194, 3213, 3214, 3463
Zero-point energy: 104.0 kcal/mol
Entropy at 298.15 K (vibrations below 60 cm^-1 counted as 60): 464.1 J/(mol K)
Rotational constants (GHz): 4.317, 0.189, 0.181

### C#C/C=C\C=C/c1ccc(Cl)cc1, C12H9Cl

22
C#C/C=C\C=C/c1ccc(Cl)cc1
C -4.908 0.582 1.580
C -3.947 1.003 0.980
C -2.827 1.519 0.270
C -1.610 0.935 0.256
C -1.285 -0.263 0.999
C -0.119 -0.938 0.953
C 1.030 -0.676 0.078
C 0.889 -0.311 -1.265
C 1.999 -0.077 -2.066
C 3.269 -0.214 -1.522
Cl 4.657 0.078 -2.514
C 3.443 -0.598 -0.199
C 2.324 -0.835 0.587
H -5.751 0.211 2.107
H -2.983 2.436 -0.281
H -0.826 1.415 -0.314
H -2.044 -0.613 1.687
H 0.007 -1.759 1.650
H -0.099 -0.241 -1.699
H 1.886 0.196 -3.104
H 4.439 -0.712 0.202
H 2.454 -1.137 1.617

Vibrational wavenumbers, cm⁻¹: 31, 41, 82, 104, 140, 196, 268, 274, 302, 328, 387, 412, 422, 488, 574, 582, 621, 640, 653, 671, 712, 764, 772, 804, 814, 845, 865, 934, 970, 979, 991, 1012, 1034, 1090, 1121, 1124, 1198, 1207, 1231, 1270, 1311, 1333, 1388, 1427, 1468, 1529, 1601, 1616, 1644, 1671, 2151, 3154, 3175, 3181, 3183, 3194, 3199, 3212, 3214, 3462
Zero-point energy: 104.4 kcal/mol
Entropy at 298.15 K (vibrations below 60 cm^-1 counted as 60): 457.1 J/(mol K)
Rotational constants (GHz): 2.517, 0.244, 0.228

### C#C/C=C\C=C\c1ccc(Cl)cc1, C12H9Cl

22
C#C/C=C\C=C\c1ccc(Cl)cc1
C -0.016 3.480 3.136
C 0.982 2.974 2.681
C 2.172 2.393 2.159
C 2.181 1.389 1.256
C 0.999 0.776 0.702
C 1.060 -0.221 -0.201
C -0.072 -0.906 -0.819
C 0.176 -1.932 -1.735
C -0.859 -2.619 -2.355
C -2.168 -2.276 -2.054
Cl -3.471 -3.120 -2.817
C -2.450 -1.260 -1.146
C -1.406 -0.584 -0.536
H -0.892 3.923 3.540
H 3.108 2.793 2.521
H 3.140 1.013 0.921
H 0.046 1.156 1.048
H 2.040 -0.567 -0.514
H 1.200 -2.196 -1.968
H -0.656 -3.410 -3.062
H -3.477 -1.008 -0.926
H -1.637 0.203 0.168

Vibrational wavenumbers, cm⁻¹: 21, 53, 63, 131, 137, 169, 254, 272, 277, 334, 362, 413, 429, 487, 496, 552, 616, 641, 655, 675, 718, 721, 766, 834, 836, 859, 887, 940, 959, 968, 981, 1010, 1032, 1120, 1124, 1139, 1199, 1221, 1248, 1289, 1318, 1327, 1347, 1424, 1445, 1530, 1607, 1623, 1643, 1674, 2150, 3142, 3166, 3176, 3181, 3192, 3196, 3213, 3214, 3461
Zero-point energy: 104.2 kcal/mol
Entropy at 298.15 K (vibrations below 60 cm^-1 counted as 60): 462.0 J/(mol K)
Rotational constants (GHz): 2.097, 0.238, 0.214